## Isomers (computed, isolated molecules, 298.15 K)

### C7H13NS (±0.8 kJ/mol)

isomer	relative enthalpy (kJ/mol)
C1C[C@@H]2CNC[C@H]2CS1	0
C1C[C@@H]2CNC[C@@H]2CS1	3

### C8H13NO4 (±1 kJ/mol)

isomer	relative enthalpy (kJ/mol)
CO/C(COC(C)=O)=N/CC(C)=O	0
CO/C(COC(C)=O)=N\CC(C)=O	20

### C7H11BrO (±1.7 kJ/mol)

isomer	relative enthalpy (kJ/mol)
CC(=O)[C@@H]1CCC[C@H]1Br	0
O=C[C@@H]1CCC[C@@H](Br)C1	3

### C8H10O (±0.8 kJ/mol)

isomer	relative enthalpy (kJ/mol)
CC#C[C@@H]1CC[C@H]1C=O	0
CC#C[C@@H]1CC[C@@H]1C=O	2

### C8H11ClO2S (±2 kJ/mol)

isomer	relative enthalpy (kJ/mol)
COC(=O)[C@@H]1[C@H](Cl)C[C@@]2(C)S[C@@H]12	0
O[C@H](CCl)[C@@H](O)Cc1cccs1	18
CO[C@@](O)(CCCl)c1cccs1	40
COC(Cl)(Cc1cccs1)OC	78
ClCCOCOCc1cccs1	100

### C11H15FN4O (±1.1 kJ/mol)

isomer	relative enthalpy (kJ/mol)
CC(=O)[C@@]1(F)CC[C@@H](C/C=C/n2cnnn2)C1	0
CC(=O)[C@@]1(F)CC[C@H](C/C=C/n2cnnn2)C1	3
CC(=O)[C@@]1(F)CC[C@H](C/C=C\n2cnnn2)C1	5
CC(=O)[C@@]1(F)CC[C@@H](C/C=C\n2cnnn2)C1	5

### C8H9NO2 (±2 kJ/mol)

isomer	relative enthalpy (kJ/mol)
N#CC[C@@H]1CCC=C1C(=O)O	0
NC(=O)[C@@H]1C[C@H]1c1ccco1	83
N#C/C=C(\CC(=O)O)C1CC1	101
N#CC/C=C/[C@@H]1C[C@H]1C(=O)O	102
CC(=O)O[C@@H]1C[C@H]1/C=C\C#N	141
CC(=O)O/C=C(\C#N)C1CC1	141
COC(=O)/C=C(/C#N)C1CC1	149
O=[N+]([O-])C1=C[C@@H]2C=CC[C@H]1C2	364
CC#C/C=C(\C1CC1)[N+](=O)[O-]	545
CC#C[C@@H]1C[C@@H]1/C=C/[N+](=O)[O-]	553
C#CC/C=C(\C1CC1)[N+](=O)[O-]	576
C#CC/C(=C\[N+](=O)[O-])C1CC1	583

### C13H16O2 (±1 kJ/mol)

isomer	relative enthalpy (kJ/mol)
CC(C)[C@@H](C=O)/C=C\Oc1ccccc1	0
CC(C)[C@@H](C=O)/C=C/Oc1ccccc1	4